## Enthalpies of homolysis, calculated (gas phase, 298.15 K, some bonds left out, machine-learned potential, ±0.5 kcal/mol)

### CC(=O)c1ccnc(C(C)C)c1

| bond | radicals formed | enthalpy of homolysis (kcal/mol) |
| --- | --- | --- |
| C-C | C[CH]c1cc(C(C)=O)ccn1 + methyl radical, [CH3] | 77.0 |
| C-C | methyl radical, [CH3] + CC(C)c1cc([C]=O)ccn1 | 85.9 |
| C-H | C[C](C)c1cc(C(C)=O)ccn1 + hydrogen atom, [H] | 86.3 |
| C-C | acetyl radical, C[C]=O + CC(C)c1c[c]ccn1 | 95.9 |
| C-H | [CH2]C(=O)c1ccnc(C(C)C)c1 + hydrogen atom, [H] | 96.4 |
| C-C | CC(=O)c1c[c]ncc1 + isopropyl radical, C[CH]C | 98.4 |
| C-H | [CH2]C(C)c1cc(C(C)=O)ccn1 + hydrogen atom, [H] | 102.4 |
| C-H | CC(=O)c1c[c]nc(C(C)C)c1 + hydrogen atom, [H] | 107.0 |
| C-H | CC(=O)c1[c]c(C(C)C)ncc1 + hydrogen atom, [H] | 112.0 |
| C-H | CC(=O)c1[c]cnc(C(C)C)c1 + hydrogen atom, [H] | 112.8 |

### NCC1CCOc2cccc(C(O)(F)F)c21

| bond | radicals formed | enthalpy of homolysis (kcal/mol) |
| --- | --- | --- |
| C-C | [CH2]N + OC(F)(F)c1cccc2c1[CH]CCO2 | 71.0 |
| C-N | amino radical, [NH2] + [CH2]C1CCOc2cccc(C(O)(F)F)c21 | 89.5 |
| C-H | NCC1C[CH]Oc2cccc(C(O)(F)F)c21 + hydrogen atom, [H] | 91.7 |
| C-H | NC[C]1CCOc2cccc(C(O)(F)F)c21 + hydrogen atom, [H] | 93.5 |
| C-H | N[CH]C1CCOc2cccc(C(O)(F)F)c21 + hydrogen atom, [H] | 94.0 |
| C-H | NCC1[CH]COc2cccc(C(O)(F)F)c21 + hydrogen atom, [H] | 97.0 |
| N-H | [NH]CC1CCOc2cccc(C(O)(F)F)c21 + hydrogen atom, [H] | 102.9 |
| C-O | NCC1CCOc2cccc([C](F)F)c21 + hydroxyl radical, [OH] | 106.4 |
| C-C | NCC1CCOc2ccc[c]c21 + O[C](F)F | 108.3 |
| O-H | NCC1CCOc2cccc(C([O])(F)F)c21 + hydrogen atom, [H] | 112.5 |
| C-H | NCC1CCOc2c[c]cc(C(O)(F)F)c21 + hydrogen atom, [H] | 113.0 |
| C-H | NCC1CCOc2cc[c]c(C(O)(F)F)c21 + hydrogen atom, [H] | 113.6 |
| C-H | NCC1CCOc2[c]ccc(C(O)(F)F)c21 + hydrogen atom, [H] | 113.9 |
| C-F | NCC1CCOc2cccc([C](O)F)c21 + fluorine atom, [F] | 119.5 |

### CC(=O)NC1CN(F)CCO1

| bond | radicals formed | enthalpy of homolysis (kcal/mol) |
| --- | --- | --- |
| F-N | CC(=O)NC1C[N]CCO1 + fluorine atom, [F] | 70.9 |
| C-C | methyl radical, [CH3] + O=[C]NC1CN(F)CCO1 | 88.9 |
| C-N | acetyl radical, C[C]=O + [NH]C1CN(F)CCO1 | 95.2 |
| C-H | CC(=O)N[C]1CN(F)CCO1 + hydrogen atom, [H] | 95.4 |
| C-N | CC([NH])=O + FN1C[CH]OCC1 | 96.3 |
| C-H | CC(=O)NC1CN(F)C[CH]O1 + hydrogen atom, [H] | 96.4 |
| C-H | CC(=O)NC1[CH]N(F)CCO1 + hydrogen atom, [H] | 96.8 |
| C-H | [CH2]C(=O)NC1CN(F)CCO1 + hydrogen atom, [H] | 98.4 |
| N-H | CC(=O)[N]C1CN(F)CCO1 + hydrogen atom, [H] | 108.0 |